# Computed proton affinities (isolated molecules, 298.15 K, ±0.6 kcal/mol)

## CC(=O)ON=Cc1ccc([N+](=O)[O-])cc1

ion formed: atom | proton affinity (kcal/mol)
CC(=O)O[NH+]=Cc1ccc([N+](=O)[O-])cc1: N | 206.2
CC(=O)[OH+]N=Cc1ccc([N+](=O)[O-])cc1: O | 176.0

## CC(=O)ON=Cc1cccs1

CC(=O)O[NH+]=Cc1cccs1: N | 217.8
CC(=[OH+])ON=Cc1cccs1: O | 209.8
CC(=O)[OH+]N=Cc1cccs1: O | 183.4